Enthalpies of isomers, calculated (gas phase, 298.15 K):

C17H19N3O2S (±0.3 kcal/mol)

isomer: enthalpy above the lowest of these (kcal/mol)
- CC(C)(C)c1ccc(C(=O)O)c(/N=C\[C@H]2Cc3nnsc3C2)c1: 2.4
- CC(C)(C)c1ccc(C(=O)O)c(/N=C/[C@H]2Cc3nnsc3C2)c1: 0.0

C10H8O2S (±0.2 kcal/mol)

- C#CCC(=O)/C=C(/O)c1cccs1: 14.4
- C#CCC(=O)/C=C(\O)c1cccs1: 0.0

C12H23NO3SSi (±0.3 kcal/mol)

- COC(=O)[C@]12NC[C@@H](O)C[C@]1([Si](C)(C)C)CCS2: 12.7
- COC(=O)[C@]12NC[C@H](O)C[C@]1([Si](C)(C)C)CCS2: 8.9
- COC(=O)[C@]12NC[C@H](O)C[C@@]1([Si](C)(C)C)CCS2: 3.4
- COC(=O)[C@]12NC[C@@H](O)C[C@@]1([Si](C)(C)C)CCS2: 0.0

C9H16FNO (±0.5 kcal/mol)

- CN(CC1CCC1)C(=O)CCF: 27.9
- CC(C)(C)N1CC[C@H](F)CC1=O: 0.0